Conformers of CN(C)/C=C/C=C\C=C/S (calculated, gas phase, atoms numbered as in the SMILES, hydrogens last, from a machine-learned potential, ±0.1 kcal/mol)

conformer  shape                                                                        relative energy (kcal/mol)
1          C1-N2-C4-C5 150°; C4-C5-C6-C7 -179°; C6-C7-C8-C9 -180°; C8-C9-S10-H23 -178°  0.00
2          C1-N2-C4-C5 -9°; C4-C5-C6-C7 -180°; C6-C7-C8-C9 -173°; C8-C9-S10-H23 14°     0.40
3          C1-N2-C4-C5 151°; C4-C5-C6-C7 -176°; C6-C7-C8-C9 53°; C8-C9-S10-H23 3°       1.15
4          C1-N2-C4-C5 -9°; C4-C5-C6-C7 -178°; C6-C7-C8-C9 54°; C8-C9-S10-H23 2°        1.26
5          C1-N2-C4-C5 -6°; C4-C5-C6-C7 35°; C6-C7-C8-C9 -168°; C8-C9-S10-H23 -163°     2.80